**Computed electron affinities of radicals (isolated molecules, 298.15 K, ±0.02 eV)**

{"radical": "C#CC1CCC(=O)C(C[NH])C1", "anion": "C#CC1CCC(=O)C(C[NH-])C1", "electron_affinity_ev": 1.263}
{"radical": "C#CC1CCC(=O)[C](C)C1", "anion": "C#CC1CCC(=O)[C-](C)C1", "electron_affinity_ev": 1.676}
{"radical": "C#CC1C[CH]C(=O)C(C)C1", "anion": "C#CC1C[CH-]C(=O)C(C)C1", "electron_affinity_ev": 1.828}
{"radical": "C#CC1C[CH]C(=O)C(C=C)C1", "anion": "C#CC1C[CH-]C(=O)C(C=C)C1", "electron_affinity_ev": 1.898}
{"radical": "C#CC1CCC(=O)[C](CN)C1", "anion": "C#CC1CCC(=O)[C-](CN)C1", "electron_affinity_ev": 1.937}
{"radical": "C#CC1CCC(=O)[C](C=C)C1", "anion": "C#CC1CCC(=O)[C-](C=C)C1", "electron_affinity_ev": 1.964}
{"radical": "C#CC1C[CH]C(=O)C(CN)C1", "anion": "C#CC1C[CH-]C(=O)C(CN)C1", "electron_affinity_ev": 2.013}
{"radical": "C#CC1C[CH]C(=O)C(CO)C1", "anion": "C#CC1C[CH-]C(=O)C(CO)C1", "electron_affinity_ev": 2.164}
{"radical": "C#CC1CCC(=O)[C](CO)C1", "anion": "C#CC1CCC(=O)[C-](CO)C1", "electron_affinity_ev": 2.186}
{"radical": "C#CC1CCC(=O)C(C[O])C1", "anion": "C#CC1CCC(=O)C(C[O-])C1", "electron_affinity_ev": 2.553}
{"radical": "[C]#CC1CCC(=O)C(C)C1", "anion": "[C-]#CC1CCC(=O)C(C)C1", "electron_affinity_ev": 3.280}
{"radical": "[C]#CC1CCC(=O)C(CN)C1", "anion": "[C-]#CC1CCC(=O)C(CN)C1", "electron_affinity_ev": 3.303}
{"radical": "[C]#CC1CCC(=O)C(C=C)C1", "anion": "[C-]#CC1CCC(=O)C(C=C)C1", "electron_affinity_ev": 3.332}
{"radical": "[C]#CC1CCC(=O)C(CO)C1", "anion": "[C-]#CC1CCC(=O)C(CO)C1", "electron_affinity_ev": 3.368}